Deprotonation enthalpies (computed, gas phase, 298.15 K, ±0.02 eV)

**CCC(O)C(=O)OCS(C)(=O)=O**

ion formed: atom, deprotonation enthalpy (eV)
CCC([O-])C(=O)OCS(C)(=O)=O: O, 15.195
CC[C-](O)C(=O)OCS(C)(=O)=O: C, 15.230
[CH2-]S(=O)(=O)COC(=O)C(O)CC: C, 15.420
CCC(O)C(=O)O[CH-]S(C)(=O)=O: C, 15.489

**CCC(O)C(=O)OCSC**

CCC([O-])C(=O)OCSC: O, 15.673
CC[C-](O)C(=O)OCSC: C, 15.740

**CCCOC(=O)C(O)C#N**

CCCOC(=O)[C-](O)C#N: C, 14.938
CCCOC(=O)C([O-])C#N: O, 15.166

**CCCOC(=O)C(O)C(=O)OC**

CCCOC(=O)[C-](O)C(=O)OC: C, 15.095
CCCOC(=O)C([O-])C(=O)OC: O, 15.689

**CCCOC(=O)C(O)C(C)=O**

CCCOC(=O)[C-](O)C(C)=O: C, 14.780
[CH2-]C(=O)C(O)C(=O)OCCC: C, 15.234
CCCOC(=O)C([O-])C(C)=O: O, 15.619

**CCCOC(=O)C(O)C(N)=O**

CCCOC(=O)[C-](O)C(N)=O: C, 14.990
CCCOC(=O)C(O)C([NH-])=O: N, 15.072
CCCOC(=O)C([O-])C(N)=O: O, 15.426

**CCCOC(=O)C(O)C1CC1**

CCCOC(=O)C([O-])C1CC1: O, 15.919
CCCOC(=O)[C-](O)C1CC1: C, 16.039

**CCCOC(=O)C(O)CC**

CCCOC(=O)C([O-])CC: O, 15.925
CCCOC(=O)[C-](O)CC: C, 16.068